# Reaction enthalpies from bond strengths, computed (isolated molecules, 298.15 K, bond dissociation enthalpies in kcal/mol, machine-learned potential, ±0.5 kcal/mol)

CCCNC(=O)CS + S -> CCCS + NC(=O)CS; broken C-N in CCCNC(=O)CS 98.0, S-H in S 90.9; formed C-S in CCCS 74.7, N-H in NC(=O)CS 113.5; ΔH 188.9 - 188.2 = 0.7 kcal/mol